Conformers of O[C@H]1CC[C@H](Br)CC1, calculated (gas phase, atoms numbered as in the SMILES, hydrogens last, ±0.004 eV):

| conformer | shape | energy above the lowest (eV) |
| --- | --- | --- |
| 1 | H9-O1-C2-C3 61°; O1 on C2 axial; Br6 on C5 axial | 0.000 |
| 2 | H9-O1-C2-C3 60°; O1 on C2 equatorial; Br6 on C5 equatorial | 0.013 |
| 3 | H9-O1-C2-C3 -63°; O1 on C2 axial; Br6 on C5 axial | 0.071 |
| 4 | H9-O1-C2-C3 64° | 0.257 |
| 5 | H9-O1-C2-C3 67° | 0.299 |